# Reaction enthalpies from bond strengths (calculated, isolated molecules, 298.15 K, bond dissociation enthalpies in kJ/mol, from a machine-learned potential, ±2 kJ/mol)

CCC1COC(C=O)C1 + hydrogen chloride (Cl) -> O=CC1CC(Cl)CO1 + ethane (CC); broken C-C in CCC1COC(C=O)C1 366.5, Cl-H in hydrogen chloride (Cl) 431.1; formed C-Cl in O=CC1CC(Cl)CO1 349.0, C-H in ethane (CC) 422.8; ΔH 797.6 - 771.8 = 25.8 kJ/mol